Computed bonds broken and formed (isolated molecules, 298.15 K, bond dissociation enthalpies in kcal/mol, from a machine-learned potential, ±0.5 kcal/mol)

CCCCCCCCC + BrBr -> CCCCCCCCCBr + Br; broken C-H in CCCCCCCCC 101.3, Br-Br in BrBr 46.0; formed C-Br in CCCCCCCCCBr 70.7, H-Br in Br 87.2; ΔH 147.3 - 157.9 = -10.6 kcal/mol